Calculated reaction energies (isolated molecules, 298.15 K, ±3 kJ/mol)

{"reaction": "COc1ccc(CC(=O)CC(O)C#N)cc1 → COc1ccc(CC(=O)C=CC#N)cc1 + water, O", "type": "loss of water", "heat_of_reaction_kj_per_mol": 35}
{"reaction": "COc1ccc(CC(=O)CC(O)C#N)cc1 + water, O → COc1ccc(CC(=O)CC(O)C(N)=O)cc1", "type": "addition of water to the C≡N bond", "heat_of_reaction_kj_per_mol": -101}
{"reaction": "COc1ccc(CC(=O)CC(O)C#N)cc1 → COc1ccc(CC(=O)CC(=O)C#N)cc1 + hydrogen, [H][H]", "type": "loss of hydrogen from the alcohol", "heat_of_reaction_kj_per_mol": 95}
{"reaction": "COc1ccc(CC(=O)CC(O)C#N)cc1 + methanol, CO → COc1ccc(CC(O)(CC(O)C#N)OC)cc1", "type": "addition of methanol to the carbonyl group", "heat_of_reaction_kj_per_mol": -38}
{"reaction": "CSC1OC1CC(=O)O → CSC1OC1C + carbon dioxide, O=C=O", "type": "loss of carbon dioxide", "heat_of_reaction_kj_per_mol": -36}
{"reaction": "CSC1OC1CC(=O)O + methylamine, CN → CNC(=O)CC1OC1SC + water, O", "type": "condensation of the acid with methylamine", "heat_of_reaction_kj_per_mol": -35}
{"reaction": "CSC1OC1CC(=O)O + water, O → CSC(O)C(O)CC(=O)O", "type": "opening of the epoxide with water", "heat_of_reaction_kj_per_mol": -108}
{"reaction": "CSC1OC1CC(=O)O + methane, C → acetic acid, CC(=O)O + CSC1OC1C", "type": "exchange of groups with methane", "heat_of_reaction_kj_per_mol": 2}
{"reaction": "C#CCCC(C)C#N + water, O → C#CCCC(C)C(N)=O", "type": "addition of water to the C≡N bond", "heat_of_reaction_kj_per_mol": -75}
{"reaction": "C#CCCC(C)C#N + methane, C → C#CCCCC#N + ethane, CC", "type": "exchange of groups with methane", "heat_of_reaction_kj_per_mol": 17}
{"reaction": "C#CCCC(C)C#N + methane, C → propyne, C#CC + CCC(C)C#N", "type": "exchange of groups with methane", "heat_of_reaction_kj_per_mol": 9}
{"reaction": "C#CCCC(C)C#N + chlorine, ClCl → C#CCCC(C)(Cl)C#N + hydrogen chloride, Cl", "type": "chlorination of a saturated carbon", "heat_of_reaction_kj_per_mol": -108}
{"reaction": "C#CC(O)C(C)O + methane, C → acetylene, C#C + CC(O)C(C)O", "type": "exchange of groups with methane", "heat_of_reaction_kj_per_mol": 18}
{"reaction": "C#CC(O)C(C)O → C#CC=C(C)O + water, O", "type": "loss of water", "heat_of_reaction_kj_per_mol": -8}
{"reaction": "C#CC(O)C(C)O + methane, C → C#CC(C)O + ethanol, CCO", "type": "exchange of groups with methane", "heat_of_reaction_kj_per_mol": 34}
{"reaction": "C#CC(O)C(C)O + hydrogen, [H][H] → C=CC(O)C(C)O", "type": "hydrogenation of the C#C bond to C=C", "heat_of_reaction_kj_per_mol": -178}
{"reaction": "O=C(NC(Cl)Br)c1ccccc1 + nitric acid, O[N+](=O)[O-] → O=C(NC(Cl)Br)c1cccc([N+](=O)[O-])c1 + water, O", "type": "nitration of the aromatic ring with nitric acid", "heat_of_reaction_kj_per_mol": -121}
{"reaction": "O=C(NC(Cl)Br)c1ccccc1 + water, O → NC(Cl)Br + benzoic acid, O=C(O)c1ccccc1", "type": "hydrolysis of the C(=O)-N bond", "heat_of_reaction_kj_per_mol": 2}
{"reaction": "O=C(NC(Cl)Br)c1ccccc1 + chlorine, ClCl → O=C(NC(Cl)(Cl)Br)c1ccccc1 + hydrogen chloride, Cl", "type": "chlorination of a saturated carbon", "heat_of_reaction_kj_per_mol": -76}
{"reaction": "O=C(NC(Cl)Br)c1ccccc1 + methane, C → toluene, Cc1ccccc1 + O=CNC(Cl)Br", "type": "exchange of groups with methane", "heat_of_reaction_kj_per_mol": 40}
{"reaction": "C#Cc1ccnc(CO)c1 + nitric acid, O[N+](=O)[O-] → C#Cc1ccnc(CO)c1[N+](=O)[O-] + water, O", "type": "nitration of the aromatic ring with nitric acid", "heat_of_reaction_kj_per_mol": -94}
{"reaction": "C#Cc1ccnc(CO)c1 + chlorine, ClCl → C#Cc1ccnc(C(O)Cl)c1 + hydrogen chloride, Cl", "type": "chlorination of a saturated carbon", "heat_of_reaction_kj_per_mol": -139}
{"reaction": "C#Cc1ccnc(CO)c1 + chlorine, ClCl → C#Cc1cc(Cl)nc(CO)c1 + hydrogen chloride, Cl", "type": "chlorination of the aromatic ring", "heat_of_reaction_kj_per_mol": -125}
{"reaction": "C#Cc1ccnc(CO)c1 + methane, C → acetylene, C#C + Cc1ccnc(CO)c1", "type": "exchange of groups with methane", "heat_of_reaction_kj_per_mol": 26}